Enthalpies of homolysis, calculated (gas phase, 298.15 K, from a machine-learned potential, ±0.6 kcal/mol)

CC(=O)Nc1ccc(S(C)(=O)=O)o1

bond: radicals formed | enthalpy of homolysis (kcal/mol)
C-H: CC(=O)Nc1[c]cc(S(C)(=O)=O)o1 + hydrogen atom ([H]) | 121.9
C-H: CC(=O)Nc1c[c]c(S(C)(=O)=O)o1 + hydrogen atom ([H]) | 121.4
C-N: CC([NH])=O + CS(=O)(=O)c1cc[c]o1 | 118.6
C-H: [CH2]S(=O)(=O)c1ccc(NC(C)=O)o1 + hydrogen atom ([H]) | 103.5
C-H: [CH2]C(=O)Nc1ccc(S(C)(=O)=O)o1 + hydrogen atom ([H]) | 97.8
C-C: methyl radical ([CH3]) + CS(=O)(=O)c1ccc(N[C]=O)o1 | 90.4
N-H: CC(=O)[N]c1ccc(S(C)(=O)=O)o1 + hydrogen atom ([H]) | 88.4
C-S: CC(=O)Nc1cc[c]o1 + C[S](=O)=O | 88.1
C-N: acetyl radical (C[C]=O) + CS(=O)(=O)c1ccc([NH])o1 | 73.4
C-S: CC(=O)Nc1ccc([S](=O)=O)o1 + methyl radical ([CH3]) | 72.6

2-acetamidofuran (CC(=O)Nc1ccco1)

C-H: CC(=O)Nc1[c]cco1 + hydrogen atom ([H]) | 121.6
C-H: CC(=O)Nc1cc[c]o1 + hydrogen atom ([H]) | 120.7
C-H: CC(=O)Nc1c[c]co1 + hydrogen atom ([H]) | 119.7
C-N: CC([NH])=O + [c]1ccco1 | 117.3
C-H: [CH2]C(=O)Nc1ccco1 + hydrogen atom ([H]) | 97.7
C-C: methyl radical ([CH3]) + O=[C]Nc1ccco1 | 89.3
N-H: CC(=O)[N]c1ccco1 + hydrogen atom ([H]) | 85.8
C-N: acetyl radical (C[C]=O) + [NH]c1ccco1 | 71.5

CC(=O)Oc1ccc(-c2ccccc2)o1

C-C: CC(=O)Oc1cc[c]o1 + phenyl radical ([c]1ccccc1) | 128.6
C-H: CC(=O)Oc1[c]cc(-c2ccccc2)o1 + hydrogen atom ([H]) | 121.1
C-H: CC(=O)Oc1c[c]c(-c2ccccc2)o1 + hydrogen atom ([H]) | 119.5
C-H: CC(=O)Oc1ccc(-c2cc[c]cc2)o1 + hydrogen atom ([H]) | 113.1
C-H: CC(=O)Oc1ccc(-c2[c]cccc2)o1 + hydrogen atom ([H]) | 112.8
C-H: CC(=O)Oc1ccc(-c2c[c]ccc2)o1 + hydrogen atom ([H]) | 112.7
C-O: CC([O])=O + [c]1ccc(-c2ccccc2)o1 | 106.3
C-H: [CH2]C(=O)Oc1ccc(-c2ccccc2)o1 + hydrogen atom ([H]) | 97.9
C-C: methyl radical ([CH3]) + O=[C]Oc1ccc(-c2ccccc2)o1 | 95.5
C-O: acetyl radical (C[C]=O) + [O]c1ccc(-c2ccccc2)o1 | 51.3

CC(=O)Oc1ccc(-c2ccncc2)o1

C-C: CC(=O)Oc1cc[c]o1 + [c]1ccncc1 | 128.4
C-H: CC(=O)Oc1[c]cc(-c2ccncc2)o1 + hydrogen atom ([H]) | 121.2
C-H: CC(=O)Oc1c[c]c(-c2ccncc2)o1 + hydrogen atom ([H]) | 119.6
C-H: CC(=O)Oc1ccc(-c2[c]cncc2)o1 + hydrogen atom ([H]) | 113.3
C-H: CC(=O)Oc1ccc(-c2c[c]ncc2)o1 + hydrogen atom ([H]) | 107.4
C-O: CC([O])=O + [c]1ccc(-c2ccncc2)o1 | 106.5
C-H: [CH2]C(=O)Oc1ccc(-c2ccncc2)o1 + hydrogen atom ([H]) | 98.0
C-C: methyl radical ([CH3]) + O=[C]Oc1ccc(-c2ccncc2)o1 | 96.0
C-O: acetyl radical (C[C]=O) + [O]c1ccc(-c2ccncc2)o1 | 52.8

CC(=O)Oc1ccc(C(=O)N=[N+]=[N-])o1

C-H: CC(=O)Oc1[c]cc(C(=O)N=[N+]=[N-])o1 + hydrogen atom ([H]) | 121.3
C-H: CC(=O)Oc1c[c]c(C(=O)N=[N+]=[N-])o1 + hydrogen atom ([H]) | 120.6
C-C: CC(=O)Oc1cc[c]o1 + [N-]=[N+]=N[C]=O | 112.3
C-O: CC([O])=O + [N-]=[N+]=NC(=O)c1cc[c]o1 | 107.0
C-H: [CH2]C(=O)Oc1ccc(C(=O)N=[N+]=[N-])o1 + hydrogen atom ([H]) | 98.1
C-C: methyl radical ([CH3]) + [N-]=[N+]=NC(=O)c1ccc(O[C]=O)o1 | 96.6
C-N: CC(=O)Oc1ccc([C]=O)o1 + [N]=[N+]=[N-] | 78.0
C-O: acetyl radical (C[C]=O) + [N-]=[N+]=NC(=O)c1ccc([O])o1 | 57.1

CC(=O)Oc1ccc(C2CC2)o1

C-C: CC(=O)Oc1cc[c]o1 + [CH]1CC1 | 122.4
C-H: CC(=O)Oc1[c]cc(C2CC2)o1 + hydrogen atom ([H]) | 120.9
C-H: CC(=O)Oc1c[c]c(C2CC2)o1 + hydrogen atom ([H]) | 119.9
C-H: CC(=O)Oc1ccc(C2[CH]C2)o1 + hydrogen atom ([H]) | 109.4
C-O: CC([O])=O + [c]1ccc(C2CC2)o1 | 105.9
C-H: [CH2]C(=O)Oc1ccc(C2CC2)o1 + hydrogen atom ([H]) | 98.2
C-C: methyl radical ([CH3]) + O=[C]Oc1ccc(C2CC2)o1 | 95.9
C-H: CC(=O)Oc1ccc([C]2CC2)o1 + hydrogen atom ([H]) | 95.6
C-O: acetyl radical (C[C]=O) + [O]c1ccc(C2CC2)o1 | 51.6